# Electron affinities of radicals, calculated (gas phase, 298.15 K, machine-learned potential, ±0.02 eV)

radical: anion | electron affinity (eV)
[CH2]C(=O)c1cc(SC)n[nH]1: [CH2-]C(=O)c1cc(SC)n[nH]1 | 2.476
CSC1=N[N]C(C(C)=O)=C1: CSc1cc(C(C)=O)[n-]n1 | 3.227
O=S(=O)([N]C1NCCc2nnsc21)c1nnno1: O=S(=O)([N-]C1NCCc2nnsc21)c1nnno1 | 4.599
[S]C1C=CCC1: [S-]C1C=CCC1 | 2.098
[O]C(=O)CC1C(=O)OCC1c1ccccc1: O=C([O-])CC1C(=O)OCC1c1ccccc1 | 3.903
O=C(O)[CH]C1C(=O)OCC1c1ccccc1: O=C(O)[CH-]C1C(=O)OCC1c1ccccc1 | 2.359
O=C(O)C[C]1C(=O)OCC1c1ccccc1: O=C(O)C[C-]1C(=O)OCC1c1ccccc1 | 2.658
COCOCc1ccc([NH])cc1: COCOCc1ccc([NH-])cc1 | 1.832
CC[CH]S(=O)(=O)NCF: CC[CH-]S(=O)(=O)NCF | 2.107
CCCS(=O)(=O)[N]CF: CCCS(=O)(=O)[N-]CF | 3.494